## Bonds broken and formed (computed, gas phase, 298.15 K, bond dissociation enthalpies in kJ/mol, ±2 kJ/mol)

COC(=O)c1ccc2c([N+](=O)[O-])c[nH]c2c1 + Cl -> COC(=O)Cl + O=[N+]([O-])c1c[nH]c2ccccc12: ΔH 52 kJ/mol
  broken: C-C in COC(=O)c1ccc2c([N+](=O)[O-])c[nH]c2c1 455, Cl-H in Cl 431
  formed: C-Cl in COC(=O)Cl 360, C-H in O=[N+]([O-])c1c[nH]c2ccccc12 474

NCc1nc(Br)cs1 + CCl -> CN + ClCc1nc(Br)cs1: ΔH 15 kJ/mol
  broken: N-C in NCc1nc(Br)cs1 302, C-Cl in CCl 350
  formed: N-C in CN 352, C-Cl in ClCc1nc(Br)cs1 285

COC(=O)c1cnc(OC)nc1 + ClCl -> COC(=O)c1cnc(OC)nc1Cl + Cl: ΔH -110 kJ/mol
  broken: C-H in COC(=O)c1cnc(OC)nc1 450, Cl-Cl in ClCl 242
  formed: C-Cl in COC(=O)c1cnc(OC)nc1Cl 371, H-Cl in Cl 431